# Computed geometry (isolated molecules, Å, at the energy minimum)

22
C10H9NOS
H -1.438 -2.392 -1.301
H -0.018 1.910 0.743
H 3.416 4.529 0.283
C 1.513 3.508 0.722
C -3.407 -3.323 0.320
O -1.019 0.092 0.481
H -2.538 -1.841 1.509
H 1.001 4.274 1.284
C -2.668 -2.068 0.453
H 2.610 -0.193 -1.382
C -1.315 -2.154 -0.242
C 2.775 3.667 0.210
C -0.542 -0.855 -0.120
N -3.967 -4.327 0.194
C 1.723 0.098 -0.828
C 0.773 -0.866 -0.772
H -0.712 -2.961 0.181
H -3.260 -1.260 0.029
H 1.013 -1.793 -1.279
S 3.291 2.278 -0.622
C 1.810 1.438 -0.298
C 0.959 2.241 0.436
SMILES: N#CCCC(=O)/C=C\c1cccs1

25
C12H9NO3
O -1.220 2.059 2.503
C 0.636 1.538 -0.633
H 0.254 0.630 1.219
O 1.023 3.826 -0.902
C 0.570 3.203 1.352
H 0.675 -2.972 -2.960
H 0.821 4.250 1.500
C -0.122 -3.568 -1.057
N -0.449 -6.038 -1.772
O -1.682 3.889 1.295
C -0.462 -3.165 0.234
H -0.867 -3.882 0.932
C -0.305 -4.934 -1.452
C 0.584 -1.328 -1.584
H 0.747 1.446 -1.705
H 1.221 2.571 1.950
C -0.850 2.962 1.798
C 0.762 2.920 -0.138
C 0.392 0.479 0.155
H -2.570 3.661 1.599
H 1.005 -0.628 -2.291
C 0.406 -2.646 -1.966
H -0.536 -1.524 1.607
C -0.273 -1.843 0.608
C 0.242 -0.906 -0.294
SMILES: N#Cc1ccc(/C=C/C(=O)CC(=O)O)cc1

25
C12H9NO3
C 0.692 0.805 0.056
H -3.066 1.032 1.903
H -2.630 1.016 -2.374
H 1.882 0.930 1.838
C -0.622 0.512 -2.053
H -0.418 0.615 -3.113
H -0.041 1.516 0.413
C -1.891 0.692 -1.653
H 3.410 -1.601 -1.264
O -0.828 -0.818 2.645
C 1.545 -0.625 -1.685
H -1.175 -1.175 0.179
C 2.760 -0.375 0.375
H -2.885 -1.283 0.598
C -2.014 -0.621 0.584
N 4.833 -0.946 1.823
C -2.422 0.555 -0.280
O -3.266 1.341 0.124
C -1.704 -0.271 2.036
H 1.451 -1.059 -2.672
C 3.902 -0.691 1.183
O -2.484 0.659 2.591
C 1.784 0.499 0.853
C 0.544 0.228 -1.208
C 2.642 -0.934 -0.901
SMILES: N#Cc1ccc(/C=C\C(=O)CC(=O)O)cc1

25
C12H9F2NO
H -1.737 1.589 2.171
C 3.027 0.300 -0.391
C -0.756 0.349 -0.799
C -1.853 -1.729 -1.316
C -2.172 -2.768 -2.253
H 0.260 2.839 2.328
F 2.328 0.324 -1.560
H 3.780 1.080 -0.436
H -0.669 -0.610 -2.717
C -2.362 -1.789 -0.016
H -0.156 1.190 -1.117
C 2.078 0.434 0.770
O 2.084 2.787 0.429
C -1.052 -0.656 -1.708
C -1.237 0.289 0.511
C 0.218 2.018 1.624
H -2.989 -2.619 0.275
N -2.436 -3.609 -3.004
C -0.928 1.333 1.497
H 1.316 -0.340 0.710
H -2.455 -0.824 1.889
C 1.483 1.826 0.862
F 3.648 -0.906 -0.327
C -2.060 -0.780 0.883
H 2.638 0.272 1.694
SMILES: N#Cc1ccc(/C=C\C(=O)CC(F)F)cc1

32
C15H15NO
H -0.963 4.458 4.085
H 0.815 2.062 3.381
H 0.724 0.272 -1.001
H -1.072 -5.455 -2.564
O -1.540 0.448 1.391
H -1.595 3.096 1.828
N 1.223 -6.130 -5.101
H -0.880 1.957 3.897
C 0.547 -4.310 -3.384
C -0.524 -4.526 -2.518
H -1.703 -3.707 -0.932
C -0.023 4.057 3.711
H 1.093 2.016 0.854
H 1.467 -1.214 -2.381
C 0.010 2.157 0.766
H -1.404 -1.620 0.104
H -0.321 5.241 1.793
C -0.873 -3.542 -1.605
C -0.514 2.983 1.914
C 0.904 -2.135 -2.415
H -0.144 2.664 -0.194
H 0.781 4.354 4.379
C -0.084 -0.108 -0.388
H 2.093 -2.953 -4.002
C 0.147 4.349 2.203
C -0.171 -2.335 -1.539
H 1.201 4.336 1.919
C -0.157 2.560 3.356
C -0.630 0.792 0.663
C 0.920 -5.318 -4.333
C 1.263 -3.109 -3.329
C -0.592 -1.337 -0.557
SMILES: N#Cc1ccc(/C=C/C(=O)CC2CCC2)cc1

28
C13H11NO3
C -0.690 1.149 1.469
C 2.509 -0.038 -2.333
H -0.321 1.073 0.448
H -2.553 1.490 2.520
C 0.270 -0.917 -2.060
N 0.881 -0.169 -5.431
H 3.287 0.345 -2.978
C -2.177 1.437 1.501
H -0.679 -1.210 -2.485
C 1.953 -0.740 1.312
C -2.970 0.398 0.759
H 3.668 0.127 -0.544
C 1.057 -0.279 -4.292
C 0.489 -1.040 -0.697
H -0.135 1.964 1.939
C -0.346 -0.114 2.232
O -1.190 -0.713 2.867
C 2.717 -0.163 -0.970
C 1.079 -0.549 2.311
H -4.709 -0.243 0.557
H 2.961 -1.026 1.589
H 1.402 -0.758 3.323
O -2.528 -0.363 -0.064
O -4.272 0.435 1.088
H -2.387 2.398 1.027
C 1.278 -0.411 -2.881
H -0.296 -1.445 -0.075
C 1.703 -0.642 -0.132
SMILES: N#Cc1ccc(/C=C\C(=O)CCC(=O)O)cc1